Calculated reaction energies (gas phase, 298.15 K, ±3 kJ/mol)

reaction: ΔH (kJ/mol), Gibbs energy of reaction (kJ/mol)
CC#CCC(F)C(C)(C)C + ClCl (chlorine) = CC#CC(Cl)C(F)C(C)(C)C + Cl (hydrogen chloride): -102.5, -98.8
CC#CCC(F)C(C)(C)C + C (methane) = C#CC (propyne) + CCC(F)C(C)(C)C: 20.3, 19.1
CC#CCC(F)C(C)(C)C + C (methane) = CC#CCC(C)F + CC(C)C (isobutane): 10.6, 2.0
CC#CCC(F)C(C)(C)C + [H][H] (hydrogen) = CC=CCC(F)C(C)(C)C: -164.8, -124.4
CC#CCC(F)C(C)(C)C + ClCl (chlorine) = CC#CCC(F)(Cl)C(C)(C)C + Cl (hydrogen chloride): -128.2, -122.3
CC#CCC(F)N(C)C + C (methane) = C#CCC(F)N(C)C + CC (ethane): 29.0, 29.5
CC#CCC(F)N(C)C + C (methane) = C#CC (propyne) + CCC(F)N(C)C: 20.4, 20.1
CC#CCC(F)N(C)C + ClCl (chlorine) = CC#CCC(F)N(C)CCl + Cl (hydrogen chloride): -133.6, -130.4
CC#CCC(F)N(C)C + [H][H] (hydrogen) = CC=CCC(F)N(C)C: -164.4, -124.1
CC#CCC(F)N(C)C + ClCl (chlorine) = CC#CCC(F)(Cl)N(C)C + Cl (hydrogen chloride): -132.8, -128.7